## Bond dissociation enthalpies, calculated (gas phase, 298.15 K, some bonds left out, machine-learned potential, ±2 kJ/mol)

### FCN=CBr

bond	radicals formed	bond dissociation enthalpy (kJ/mol)
C-Br	[CH]=NCF + bromine atom, [Br]	303
C-N	[CH2]F + [N]=CBr	342
C-H	F[CH]N=CBr + hydrogen atom, [H]	356
C-H	FCN=[C]Br + hydrogen atom, [H]	416
C-F	fluorine atom, [F] + [CH2]N=CBr	425

### COc1c(O)n[nH]c1NP(C)C

bond	radicals formed	bond dissociation enthalpy (kJ/mol)
C-O	methyl radical, [CH3] + CP(C)Nc1[nH]nc(O)c1[O]	203
N-P	COc1c(O)n[nH]c1[NH] + C[P]C	248
C-P	COc1c(O)n[nH]c1N[P]C + methyl radical, [CH3]	297
N-H	COc1c(O)n[nH]c1[N]P(C)C + hydrogen atom, [H]	336
O-H	COc1c([O])n[nH]c1NP(C)C + hydrogen atom, [H]	348
N-H	COC1=C(NP(C)C)[N]N=C1O + hydrogen atom, [H]	363
C-H	[CH2]P(C)Nc1[nH]nc(O)c1OC + hydrogen atom, [H]	404
C-H	[CH2]Oc1c(O)n[nH]c1NP(C)C + hydrogen atom, [H]	408
C-O	methoxy radical, C[O] + CP(C)Nc1[c]c(O)n[nH]1	434
C-O	COc1[c]n[nH]c1NP(C)C + hydroxyl radical, [OH]	483

### COC(=O)c1nc(C)cs1

bond	radicals formed	bond dissociation enthalpy (kJ/mol)
C-O	methyl radical, [CH3] + Cc1csc(C([O])=O)n1	372
C-H	[CH2]c1csc(C(=O)OC)n1 + hydrogen atom, [H]	383
C-H	[CH2]OC(=O)c1nc(C)cs1 + hydrogen atom, [H]	416
C-O	methoxy radical, C[O] + Cc1csc([C]=O)n1	417
C-C	CO[C]=O + Cc1cs[c]n1	433
C-C	COC(=O)c1n[c]cs1 + methyl radical, [CH3]	449
C-H	COC(=O)c1nc(C)[c]s1 + hydrogen atom, [H]	495

### COC(C)CCC(N)=O

bond	radicals formed	bond dissociation enthalpy (kJ/mol)
C-O	methyl radical, [CH3] + CC([O])CCC(N)=O	348
C-C	C[CH]OC + [CH2]CC(N)=O	363
C-C	CO[CH]CCC(N)=O + methyl radical, [CH3]	363
C-O	methoxy radical, C[O] + C[CH]CCC(N)=O	367
C-C	[CH2]CC(C)OC + N[C]=O	371
C-C	[CH2]C(C)OC + [CH2]C(N)=O	371
C-H	COC(C)C[CH]C(N)=O + hydrogen atom, [H]	396
C-H	CO[C](C)CCC(N)=O + hydrogen atom, [H]	399
C-H	[CH2]OC(C)CCC(N)=O + hydrogen atom, [H]	403
C-H	COC(C)[CH]CC(N)=O + hydrogen atom, [H]	411
C-N	COC(C)CC[C]=O + amino radical, [NH2]	413
C-H	[CH2]C(CCC(N)=O)OC + hydrogen atom, [H]	427
N-H	COC(C)CCC([NH])=O + hydrogen atom, [H]	471

### N=CC=C[SiH3]

bond	radicals formed	bond dissociation enthalpy (kJ/mol)
Si-H	N=CC=C[SiH2] + hydrogen atom, [H]	375
N-H	[N]=CC=C[SiH3] + hydrogen atom, [H]	382
C-H	N=[C]C=C[SiH3] + hydrogen atom, [H]	407
C-Si	[CH]=CC=N + [SiH3]	409
C-C	[CH]=N + [CH]=C[SiH3]	420
C-H	N=C[C]=C[SiH3] + hydrogen atom, [H]	430
C-H	N=CC=[C][SiH3] + hydrogen atom, [H]	436

### C=C(C)C(c1ccccc1)P(C)C

bond	radicals formed	bond dissociation enthalpy (kJ/mol)
C-P	C=C(C)[CH]c1ccccc1 + C[P]C	235
C-P	C=C(C)C([P]C)c1ccccc1 + methyl radical, [CH3]	313
C-C	C=[C]C + CP(C)[CH]c1ccccc1	355
C-H	C=C(C)[C](c1ccccc1)P(C)C + hydrogen atom, [H]	356
C-C	C=C(C)[CH]P(C)C + phenyl radical, [c]1ccccc1	371
C-H	[CH2]C(=C)C(c1ccccc1)P(C)C + hydrogen atom, [H]	373
C-H	[CH2]P(C)C(C(=C)C)c1ccccc1 + hydrogen atom, [H]	408
C-C	C=[C]C(c1ccccc1)P(C)C + methyl radical, [CH3]	411
C-H	[CH]=C(C)C(c1ccccc1)P(C)C + hydrogen atom, [H]	466
C-H	C=C(C)C(c1[c]cccc1)P(C)C + hydrogen atom, [H]	470
C-H	C=C(C)C(c1c[c]ccc1)P(C)C + hydrogen atom, [H]	471
C-H	C=C(C)C(c1cc[c]cc1)P(C)C + hydrogen atom, [H]	472

### CC(CO)CCS

bond	radicals formed	bond dissociation enthalpy (kJ/mol)
C-S	[CH2]CC(C)CO + sulfanyl radical, [SH]	313
C-C	[CH2]C(C)CO + [CH2]S	346
C-C	C[CH]CCS + [CH2]O	355
S-H	CC(CO)CC[S] + hydrogen atom, [H]	360
C-C	C[CH]CO + [CH2]CS	364
C-C	methyl radical, [CH3] + OC[CH]CCS	370
C-H	CC(CO)C[CH]S + hydrogen atom, [H]	386
C-H	CC([CH]O)CCS + hydrogen atom, [H]	392
C-O	[CH2]C(C)CCS + hydroxyl radical, [OH]	394
C-H	C[C](CO)CCS + hydrogen atom, [H]	400
C-H	CC([CH]CS)CO + hydrogen atom, [H]	403
C-H	[CH2]C(CO)CCS + hydrogen atom, [H]	423
O-H	CC(C[O])CCS + hydrogen atom, [H]	436